Calculated reaction enthalpies from bond strengths (isolated molecules, 298.15 K, bond dissociation enthalpies in kcal/mol, ±0.5 kcal/mol)

C=CCOC(=O)CC=O + hydrogen peroxide (OO) -> water (O) + C=CC(O)OC(=O)CC=O
Broken: H-C in C=CCOC(=O)CC=O 83.8, O-O in hydrogen peroxide (OO) 50.1
Formed: H-O in water (O) 118.6, C-O in C=CC(O)OC(=O)CC=O 86.7
ΔH = 133.9 - 205.3 = -71.4 kcal/mol